## Calculated electron affinities of radicals (isolated molecules, 298.15 K, ±1.9 kJ/mol)

radical,anion,electron affinity (kJ/mol)
[NH]c1cc(S)[nH]n1,[NH-]c1cc(S)[nH]n1,147
O=CC(O)C(=O)[CH]O,O=CC(O)C(=O)[CH-]O,193
NC1=N[N]C(S)=C1,Nc1cc(S)[n-]n1,227
Nc1cc([S])[nH]n1,Nc1cc([S-])[nH]n1,233
CCCC(O)CC[O],CCCC(O)CC[O-],247
O=C[C](O)C(=O)CO,O=C[C-](O)C(=O)CO,261
CCCC([O])CCO,CCCC([O-])CCO,262
O=C([CH]c1ccc(Cl)cc1)C(=O)C[N+](=O)[O-],O=C([CH-]c1ccc(Cl)cc1)C(=O)C[N+](=O)[O-],309
[O]C(C=O)C(=O)CO,O=CC([O-])C(=O)CO,325
O=CC1=N[N]C(Cl)=C1,O=Cc1cc(Cl)[n-]n1,377